**Interaction energies (computed, gas phase, molecules kept rigid in the shapes that they have in contact, zero with the same shapes far apart, from a machine-learned potential, ±0.004 eV)**

**ClC(Cl)[C@@H]1CO1 and CF, O···C**

distance (Å): energy (eV)
2.83: -0.106
3.03: -0.189
3.23: -0.207
3.43: -0.197
3.63: -0.175
3.93: -0.138
4.23: -0.105
4.73: -0.067
5.23: -0.044
6.23: -0.021
7.23: -0.011
9.23: -0.004

**CN(C)C and C=CC=O, N···C**

2.41: -0.095
2.61: -0.187
2.81: -0.208
3.01: -0.196
3.21: -0.171
3.51: -0.130
3.81: -0.095
4.31: -0.055
4.81: -0.033
5.81: -0.013
6.81: -0.006
8.81: -0.002